**Bond strengths, calculated (isolated molecules, 298.15 K, some bonds left out, from a machine-learned potential, ±2 kJ/mol)**

**C[Si](C)(C)c1ncsn1**

{"bond": "C-H", "radicals_formed": "C[Si](C)(C)c1n[c]sn1 + [H]", "bond_dissociation_enthalpy_kj_per_mol": 468}
{"bond": "C-Si", "radicals_formed": "C[Si](C)C + [c]1ncsn1", "bond_dissociation_enthalpy_kj_per_mol": 445}
{"bond": "C-H", "radicals_formed": "[CH2][Si](C)(C)c1ncsn1 + [H]", "bond_dissociation_enthalpy_kj_per_mol": 425}
{"bond": "C-Si", "radicals_formed": "[CH3] + C[Si](C)c1ncsn1", "bond_dissociation_enthalpy_kj_per_mol": 385}

**C[Si](C)(C)c1nnc(Oc2ccncn2)o1**

{"bond": "C-Si", "radicals_formed": "C[Si](C)C + [c]1nnc(Oc2ccncn2)o1", "bond_dissociation_enthalpy_kj_per_mol": 485}
{"bond": "C-H", "radicals_formed": "C[Si](C)(C)c1nnc(Oc2[c]cncn2)o1 + [H]", "bond_dissociation_enthalpy_kj_per_mol": 483}
{"bond": "C-H", "radicals_formed": "C[Si](C)(C)c1nnc(Oc2ccn[c]n2)o1 + [H]", "bond_dissociation_enthalpy_kj_per_mol": 459}
{"bond": "C-H", "radicals_formed": "C[Si](C)(C)c1nnc(Oc2c[c]ncn2)o1 + [H]", "bond_dissociation_enthalpy_kj_per_mol": 453}
{"bond": "C-H", "radicals_formed": "[CH2][Si](C)(C)c1nnc(Oc2ccncn2)o1 + [H]", "bond_dissociation_enthalpy_kj_per_mol": 426}
{"bond": "C-O", "radicals_formed": "C[Si](C)(C)c1nn[c]o1 + [O]c1ccncn1", "bond_dissociation_enthalpy_kj_per_mol": 418}
{"bond": "C-Si", "radicals_formed": "[CH3] + C[Si](C)c1nnc(Oc2ccncn2)o1", "bond_dissociation_enthalpy_kj_per_mol": 387}
{"bond": "C-O", "radicals_formed": "C[Si](C)(C)c1nnc([O])o1 + [c]1ccncn1", "bond_dissociation_enthalpy_kj_per_mol": 306}

**C[Si](C)(C)c1nncs1**

{"bond": "C-H", "radicals_formed": "C[Si](C)(C)c1nn[c]s1 + [H]", "bond_dissociation_enthalpy_kj_per_mol": 475}
{"bond": "C-Si", "radicals_formed": "C[Si](C)C + [c]1nncs1", "bond_dissociation_enthalpy_kj_per_mol": 457}
{"bond": "C-H", "radicals_formed": "[CH2][Si](C)(C)c1nncs1 + [H]", "bond_dissociation_enthalpy_kj_per_mol": 423}
{"bond": "C-Si", "radicals_formed": "[CH3] + C[Si](C)c1nncs1", "bond_dissociation_enthalpy_kj_per_mol": 393}

**C[Si](C)(C)c1nnno1**

{"bond": "C-H", "radicals_formed": "[CH2][Si](C)(C)c1nnno1 + [H]", "bond_dissociation_enthalpy_kj_per_mol": 426}
{"bond": "C-Si", "radicals_formed": "[CH3] + C[Si](C)c1nnno1", "bond_dissociation_enthalpy_kj_per_mol": 387}

**C[Si](C)(C)c1nnns1**

{"bond": "C-Si", "radicals_formed": "C[Si](C)C + [c]1nnns1", "bond_dissociation_enthalpy_kj_per_mol": 469}
{"bond": "C-H", "radicals_formed": "[CH2][Si](C)(C)c1nnns1 + [H]", "bond_dissociation_enthalpy_kj_per_mol": 423}
{"bond": "C-Si", "radicals_formed": "[CH3] + C[Si](C)c1nnns1", "bond_dissociation_enthalpy_kj_per_mol": 386}

**C[Si](C)(C)n1ccnc1**

{"bond": "C-H", "radicals_formed": "C[Si](C)(C)n1[c]cnc1 + [H]", "bond_dissociation_enthalpy_kj_per_mol": 499}
{"bond": "C-H", "radicals_formed": "C[Si](C)(C)n1c[c]nc1 + [H]", "bond_dissociation_enthalpy_kj_per_mol": 491}
{"bond": "C-H", "radicals_formed": "C[Si](C)(C)n1[c]ncc1 + [H]", "bond_dissociation_enthalpy_kj_per_mol": 485}
{"bond": "N-Si", "radicals_formed": "C[Si](C)C + C1=CN=C[N]1", "bond_dissociation_enthalpy_kj_per_mol": 430}
{"bond": "C-H", "radicals_formed": "[CH2][Si](C)(C)n1ccnc1 + [H]", "bond_dissociation_enthalpy_kj_per_mol": 425}
{"bond": "C-Si", "radicals_formed": "[CH3] + C[Si](C)n1ccnc1", "bond_dissociation_enthalpy_kj_per_mol": 401}